## Calculated reaction thermochemistry (gas phase, 298.15 K, machine-learned potential, ±0.7 kcal/mol)

reaction	type	reaction enthalpy (kcal/mol)	ΔG (kcal/mol)	log10 K
CSc1cnc(C2CC2)nc1[N+](=O)[O-] + water, O ⇌ CSc1cnc(C2CC2)nc1 + nitric acid, O[N+](=O)[O-]	reverse of the nitration of the aromatic ring with nitric acid	25.9	24.3	-17.8
CSc1cnc(C2CC2)nc1Cl + hydrogen chloride, Cl ⇌ CSc1cnc(C2CC2)nc1 + chlorine, ClCl	reverse of the chlorination of the aromatic ring	30.9	29.9	-21.9
CSc1cnc(C(C)C)nc1 ⇌ CSc1cnc(C2CC2)nc1 + hydrogen, [H][H]	reverse of the opening of the three-membered ring with hydrogen	35.3	27.2	-20.0
CCCc1ncc(SC)cn1 ⇌ CSc1cnc(C2CC2)nc1 + hydrogen, [H][H]	reverse of the opening of the three-membered ring with hydrogen	33.8	26.4	-19.4
CSc1cnc(C2(Cl)CC2)nc1 + hydrogen chloride, Cl ⇌ CSc1cnc(C2CC2)nc1 + chlorine, ClCl	reverse of the chlorination of a saturated carbon	23.7	22.8	-16.7
CS(=O)c1cnc(C2CC2)nc1 + water, O ⇌ CSc1cnc(C2CC2)nc1 + hydrogen peroxide, OO	reverse of the oxidation of the sulfur atom with hydrogen peroxide	49.3	47.6	-34.9
CSc1cnc(C2CC2Cl)nc1 + hydrogen chloride, Cl ⇌ CSc1cnc(C2CC2)nc1 + chlorine, ClCl	reverse of the chlorination of a saturated carbon	28.0	27.1	-19.9
methylamine, CN + CSc1cnc(C)nc1 ⇌ CSc1cnc(CN)nc1 + methane, C	reverse of the exchange of groups with methane	-4.2	-1.9	1.4
CSc1cnc(CN)nc1[N+](=O)[O-] + water, O ⇌ CSc1cnc(CN)nc1 + nitric acid, O[N+](=O)[O-]	reverse of the nitration of the aromatic ring with nitric acid	25.0	23.7	-17.4
NCc1ncc(SCCl)cn1 + hydrogen chloride, Cl ⇌ CSc1cnc(CN)nc1 + chlorine, ClCl	reverse of the chlorination of a saturated carbon	26.8	26.2	-19.2
CS(=O)c1cnc(CN)nc1 + water, O ⇌ CSc1cnc(CN)nc1 + hydrogen peroxide, OO	reverse of the oxidation of the sulfur atom with hydrogen peroxide	48.9	47.5	-34.8
CSc1cnc(CN)nc1Cl + hydrogen chloride, Cl ⇌ CSc1cnc(CN)nc1 + chlorine, ClCl	reverse of the chlorination of the aromatic ring	30.4	29.8	-21.8
CSc1cnc(C(N)Cl)nc1 + hydrogen chloride, Cl ⇌ CSc1cnc(CN)nc1 + chlorine, ClCl	reverse of the chlorination of a saturated carbon	34.1	33.0	-24.2